# Torsional energies (calculated, isolated molecules, the rest relaxed at each angle, atoms numbered as in the SMILES, hydrogens last, ±0.004 eV)

## Nc1ccc([C@@H]2CC[C@@H]2[SiH3])cc1

| C4-C5-C6-C7 angle (degrees) | energy (eV) |
| --- | --- |
| -150 | 0.005 |
| -120 | 0.053 |
| -90 | 0.139 |
| -60 | 0.102 |
| -30 | 0.015 |
| 0 | 0.005 |
| 30 | 0.006 |
| 60 | 0.059 |
| 90 | 0.143 |
| 120 | 0.105 |
| 150 | 0.015 |
| 180 | 0.002 |

## C[C@@H](C#N)CF

| C1-C2-C5-F6 angle (degrees) | energy (eV) |
| --- | --- |
| -150 | 0.150 |
| -120 | 0.258 |
| -90 | 0.142 |
| -60 | 0.035 |
| -30 | 0.112 |
| 0 | 0.204 |
| 30 | 0.100 |
| 60 | 0.000 |
| 90 | 0.078 |
| 120 | 0.163 |
| 150 | 0.085 |
| 180 | 0.037 |